**Reaction energies, calculated (isolated molecules, 298.15 K, ±0.02 to 0.05 eV)**

reaction: type | heat of reaction (eV)
- C=CCCC(=O)C=C(O)[N+](=O)[O-] + CO -> C=CCCC(O)(C=C(O)[N+](=O)[O-])OC: addition of methanol to the carbonyl group | -0.099
- C=CCCC(=O)C=C(O)[N+](=O)[O-] + [H][H] -> CCCCC(=O)C=C(O)[N+](=O)[O-]: hydrogenation of the C=C bond | -1.324
- C=CCCC(=O)C=C(O)[N+](=O)[O-] + [H][H] -> C=CCCC(=O)CC(O)[N+](=O)[O-]: hydrogenation of the C=C bond | -1.084
- C=CCCC(=O)C=C(O)[N+](=O)[O-] + C -> C=C(O)[N+](=O)[O-] + C=CCCC(C)=O: exchange of groups with methane | 0.324
- C=CCCC(=O)C=C(O)[N+](=O)[O-] + 3 [H][H] -> C=CCCC(=O)C=C(N)O + 2 O: reduction of the nitro group with hydrogen | -5.487
- C=CCCC(=O)C=C(O)[N+](=O)[O-] + Br -> C=CCCC(=O)C(Br)C(O)[N+](=O)[O-]: addition of hydrogen bromide to the C=C bond | -0.364
- C=CCCC(=O)C=C(O)[N+](=O)[O-] + O -> C=CCCC(O)(O)C=C(O)[N+](=O)[O-]: hydration of the carbonyl group | -0.005
- C=CCCC(=O)C=C(O)[N+](=O)[O-] + [H][H] -> C=CCCC(O)C=C(O)[N+](=O)[O-]: hydrogenation of the C=O bond | -0.407
- CC#CCC(=O)C=C(O)[SiH3] + [H][H] -> CC=CCC(=O)C=C(O)[SiH3]: hydrogenation of the C#C bond to C=C | -1.699
- CC#CCC(=O)C=C(O)[SiH3] + CO -> CC#CCC(O)(C=C(O)[SiH3])OC: addition of methanol to the carbonyl group | -0.152
- CC#CCC(=O)C=C(O)[SiH3] + Cl -> CC#CCC(=O)C(Cl)C(O)[SiH3]: addition of hydrogen chloride to the C=C bond | 0.120
- CC#CCC(=O)C=C(O)[SiH3] + C=CC=C -> CC#CCC(=O)C1CC=CCC1(O)[SiH3]: Diels-Alder reaction with 1,3-butadiene | -1.129
- CC#CCC(=O)C=C(O)[SiH3] + NO -> CC#CCC(C=C(O)[SiH3])=NO + O: oxime formation | -0.377
- CC#CCC(=O)C=C(O)[SiH3] + [H][H] -> CC#CCC(=O)CC(O)[SiH3]: hydrogenation of the C=C bond | -0.566
- CC#CCC(=O)C=C(O)[SiH3] + BrBr -> CC#CCC(=O)C(Br)C(O)([SiH3])Br: addition of bromine to the C=C bond | -0.684
- CC#CCC(=O)C=C(O)[SiH3] + C -> C=C(O)[SiH3] + CC#CCC(C)=O: exchange of groups with methane | 0.596
- CC#CCC(=O)C=C(O)c1ccc(C#N)cc1 + Br -> CC#CCC(=O)CC(O)(Br)c1ccc(C#N)cc1: addition of hydrogen bromide to the C=C bond | -0.163
- CC#CCC(=O)C=C(O)c1ccc(C#N)cc1 + C#N -> CC#CCC(O)(C#N)C=C(O)c1ccc(C#N)cc1: addition of hydrogen cyanide to the carbonyl group | -0.017
- CC#CCC(=O)C=C(O)c1ccc(C#N)cc1 + O -> CC#CCC(=O)C(O)C(O)c1ccc(C#N)cc1: addition of water to the C=C bond | 0.232
- CC#CCC(=O)C=C(O)c1ccc(C#N)cc1 + ClCl -> CC#CC(Cl)C(=O)C=C(O)c1ccc(C#N)cc1 + Cl: chlorination of a saturated carbon | -1.059
- CC#CCC(=O)C=C(O)c1ccc(C#N)cc1 + C=CC=C -> CC#CCC(=O)C1CC=CCC1(O)c1ccc(C#N)cc1: Diels-Alder reaction with 1,3-butadiene | -1.072
- CC#CCC(=O)C=C(O)c1ccc(C#N)cc1 + ClCl -> CC#CCC(=O)C=C(O)c1ccc(C#N)c(Cl)c1 + Cl: chlorination of the aromatic ring | -1.166
- CC#CCC(=O)C=C(O)c1ccc(C#N)cc1 + BrBr -> CC#CCC(=O)C(Br)C(O)(Br)c1ccc(C#N)cc1: addition of bromine to the C=C bond | -0.535
- CC#CCC(=O)C=C(O)c1ccc(C#N)cc1 + ClCl -> CC#CCC(=O)C=C(O)c1ccc(C#N)cc1Cl + Cl: chlorination of the aromatic ring | -1.069
- CC#CCC(=O)C=CO + C -> CC#CC + CC(=O)C=CO: exchange of groups with methane | 0.034
- CC#CCC(=O)C=CO + O -> CC#CCC(O)(O)C=CO: hydration of the carbonyl group | 0.114
- CC#CCC(=O)C=CO + C=CC=C -> CC#CCC(=O)C1CC=CCC1O: Diels-Alder reaction with 1,3-butadiene | -1.242
- CC#CCC(=O)C=CO + ClCl -> O=C(C=CO)CC#CCCl + Cl: chlorination of a saturated carbon | -1.049
- CC#CCC(=O)C=CO + O -> CC#CCC(=O)CC(O)O: addition of water to the C=C bond | -0.262
- CC#CCC(=O)C=CO + O -> CC#CCC(=O)C(O)CO: addition of water to the C=C bond | 0.043
- CC#CCC(=O)C=CO + C -> CC#CCC + O=CC=CO: exchange of groups with methane | 0.385
- CC#CCC(=O)C=CO + [H][H] -> CC#CCC(O)C=CO: hydrogenation of the C=O bond | -0.300
- CC(=O)C(O)=CC(=O)CC(C)(C)C + C=CC=C -> CC(=O)C1(O)CC=CCC1C(=O)CC(C)(C)C: Diels-Alder reaction with 1,3-butadiene | -1.308
- CC(=O)C(O)=CC(=O)CC(C)(C)C + ClCl -> CC(=O)C(O)=CC(=O)C(Cl)C(C)(C)C + Cl: chlorination of a saturated carbon | -1.197
- CC(=O)C(O)=CC(=O)CC(C)(C)C + [H][H] -> CC(=O)C(O)=CC(O)CC(C)(C)C: hydrogenation of the C=O bond | -0.303
- CC(=O)C(O)=CC(=O)CC(C)(C)C + ClCl -> CC(=O)C(O)=CC(=O)CC(C)(C)CCl + Cl: chlorination of a saturated carbon | -1.262
- CC(=O)C(O)=CC(=O)CC(C)(C)C + CO -> COC(C)(O)C(O)=CC(=O)CC(C)(C)C: addition of methanol to the carbonyl group | -0.384
- CC(=O)C(O)=CC(=O)CC(C)(C)C + Br -> CC(=O)C(O)C(Br)C(=O)CC(C)(C)C: addition of hydrogen bromide to the C=C bond | -0.069
- CC(=O)C(O)=CC(=O)CC(C)(C)C + CN -> CN=C(C)C(O)=CC(=O)CC(C)(C)C + O: imine formation with methylamine | -0.100
- CC(=O)C(O)=CC(=O)CC(C)(C)C + [H][H] -> CC(O)C(O)=CC(=O)CC(C)(C)C: hydrogenation of the C=O bond | -0.671
- CC(=O)C(O)=CC(=O)CCC(=O)O + [H][H] -> CC(=O)C(O)=CC(O)CCC(=O)O: hydrogenation of the C=O bond | -0.334
- CC(=O)C(O)=CC(=O)CCC(=O)O + CN -> CN=C(C=C(O)C(C)=O)CCC(=O)O + O: imine formation with methylamine | -0.025
- CC(=O)C(O)=CC(=O)CCC(=O)O + ClCl -> CC(=O)C(O)=CC(=O)CC(Cl)C(=O)O + Cl: chlorination of a saturated carbon | -0.980
- CC(=O)C(O)=CC(=O)CCC(=O)O + C -> CC(=O)C(O)=CC=O + CCCC(=O)O: exchange of groups with methane | 0.484
- CC(=O)C(O)=CC(=O)CCC(=O)O + O -> CC(=O)C(O)C(O)C(=O)CCC(=O)O: addition of water to the C=C bond | 0.061
- CC(=O)C(O)=CC(=O)CCC(=O)O + NO -> CC(=O)C(O)=CC(CCC(=O)O)=NO + O: oxime formation | -0.323
- CC(=O)C(O)=CC(=O)CCC(=O)O + Cl -> CC(=O)C(O)C(Cl)C(=O)CCC(=O)O: addition of hydrogen chloride to the C=C bond | 0.051
- CC(=O)C(O)=CC(=O)CCC(=O)O + C=CC=C -> CC(=O)C1(O)CC=CCC1C(=O)CCC(=O)O: Diels-Alder reaction with 1,3-butadiene | -1.290
- CC(=O)C(O)=CC(=O)Cc1ccco1 + NO -> CC(=O)C(O)=CC(Cc1ccco1)=NO + O: oxime formation | -0.364
- CC(=O)C(O)=CC(=O)Cc1ccco1 + O -> CC(O)(O)C(O)=CC(=O)Cc1ccco1: hydration of the carbonyl group | -0.210
- CC(=O)C(O)=CC(=O)Cc1ccco1 + C -> C=C(O)C(C)=O + CC(=O)Cc1ccco1: exchange of groups with methane | 0.400
- CC(=O)C(O)=CC(=O)Cc1ccco1 + O -> CC(=O)C(O)C(O)C(=O)Cc1ccco1: addition of water to the C=C bond | 0.110
- CC(=O)C(O)=CC(=O)Cc1ccco1 + ClCl -> O=C(C=C(O)C(=O)CCl)Cc1ccco1 + Cl: chlorination of a saturated carbon | -1.011
- CC(=O)C(O)=CC(=O)Cc1ccco1 + CO -> COC(O)(C=C(O)C(C)=O)Cc1ccco1: addition of methanol to the carbonyl group | -0.180
- CC(=O)C(O)=CC(=O)Cc1ccco1 + CO -> COC(C)(O)C(O)=CC(=O)Cc1ccco1: addition of methanol to the carbonyl group | -0.381
- CC(=O)C(O)=CC(=O)Cc1ccco1 + Br -> CC(=O)C(O)C(Br)C(=O)Cc1ccco1: addition of hydrogen bromide to the C=C bond | -0.056
- CC(=O)C=C(N)O + [H][H] -> CC(O)C=C(N)O: hydrogenation of the C=O bond | 0.130
- CC(=O)C=C(N)O + Cl -> CC(=O)C(Cl)C(N)O: addition of hydrogen chloride to the C=C bond | 0.475
- CC(=O)C=C(N)O + C=CC=C -> CC(=O)C1CC=CCC1(N)O: Diels-Alder reaction with 1,3-butadiene | -0.854
- CC(=O)C=C(N)O + Cl -> CC(=O)CC(N)(O)Cl: addition of hydrogen chloride to the C=C bond | 0.092
- CC(=O)C=C(N)O + ClCl -> NC(O)=CC(=O)CCl + Cl: chlorination of a saturated carbon | -1.140
- CC(=O)C=C(N)O + C -> C=C(N)O + CC(C)=O: exchange of groups with methane | 1.000
- CC(=O)C=C(N)O + [H][H] -> CC(=O)CC(N)O: hydrogenation of the C=C bond | -0.283
- CC(=O)C=C(N)O + Br -> CC(=O)CC(N)(O)Br: addition of hydrogen bromide to the C=C bond | 0.122
- CC(=O)C=C(O)B(O)O + C=CC=C -> CC(=O)C1CC=CCC1(O)B(O)O: Diels-Alder reaction with 1,3-butadiene | -1.104
- CC(=O)C=C(O)B(O)O + Br -> CC(=O)C(Br)C(O)B(O)O: addition of hydrogen bromide to the C=C bond | 0.068
- CC(=O)C=C(O)B(O)O + NO -> CC(C=C(O)B(O)O)=NO + O: oxime formation | -0.387
- CC(=O)C=C(O)B(O)O + ClCl -> O=C(C=C(O)B(O)O)CCl + Cl: chlorination of a saturated carbon | -1.051
- CC(=O)C=C(O)B(O)O + O -> CC(O)(O)C=C(O)B(O)O: hydration of the carbonyl group | 0.319
- CC(=O)C=C(O)B(O)O + CN -> CN=C(C)C=C(O)B(O)O + O: imine formation with methylamine | -0.087
- CC(=O)C=C(O)B(O)O + Br -> CC(=O)CC(O)(Br)B(O)O: addition of hydrogen bromide to the C=C bond | -0.286
- CC(=O)C=C(O)B(O)O + O -> CC(=O)C(O)C(O)B(O)O: addition of water to the C=C bond | 0.135
- CC(=O)C=C(O)C#N + CO -> COC(C)(O)C=C(O)C#N: addition of methanol to the carbonyl group | -0.116
- CC(=O)C=C(O)C#N + BrBr -> CC(=O)C(Br)C(O)(Br)C#N: addition of bromine to the C=C bond | -0.482
- CC(=O)C=C(O)C#N + Br -> CC(=O)CC(O)(Br)C#N: addition of hydrogen bromide to the C=C bond | -0.166
- CC(=O)C=C(O)C#N + O -> CC(=O)CC(O)(O)C#N: addition of water to the C=C bond | -0.242
- CC(=O)C=C(O)C#N + [H][H] -> CC(=O)CC(O)C#N: hydrogenation of the C=C bond | -0.765
- CC(=O)C=C(O)C#N + O -> CC(=O)C=C(O)C(N)=O: addition of water to the C≡N bond | -1.072
- CC(=O)C=C(O)C#N + Cl -> CC(=O)C(Cl)C(O)C#N: addition of hydrogen chloride to the C=C bond | 0.048
- CC(=O)C=C(O)C#N + O -> CC(=O)C(O)C(O)C#N: addition of water to the C=C bond | 0.067
- CC(=O)C=C(O)C(C)=O + CN -> CN=C(C)C(O)=CC(C)=O + O: imine formation with methylamine | -0.094
- CC(=O)C=C(O)C(C)=O + O -> CC(=O)CC(O)(O)C(C)=O: addition of water to the C=C bond | -0.252
- CC(=O)C=C(O)C(C)=O + [H][H] -> CC(=O)CC(O)C(C)=O: hydrogenation of the C=C bond | -0.726
- CC(=O)C=C(O)C(C)=O + Br -> CC(=O)CC(O)(Br)C(C)=O: addition of hydrogen bromide to the C=C bond | -0.340
- CC(=O)C=C(O)C(C)=O + [H][H] -> CC(=O)C=C(O)C(C)O: hydrogenation of the C=O bond | -0.673
- CC(=O)C=C(O)C(C)=O + O -> CC(=O)C(O)C(O)C(C)=O: addition of water to the C=C bond | 0.050
- CC(=O)C=C(O)C(C)=O + CO -> COC(C)(O)C=C(O)C(C)=O: addition of methanol to the carbonyl group | -0.087
- CC(=O)C=C(O)C(C)=O + C=CC=C -> CC(=O)C1CC=CCC1(O)C(C)=O: Diels-Alder reaction with 1,3-butadiene | -1.306
- CC(=O)C=C(O)C(F)(F)F + [H][H] -> CC(O)C=C(O)C(F)(F)F: hydrogenation of the C=O bond | -0.295
- CC(=O)C=C(O)C(F)(F)F + Br -> CC(=O)CC(O)(Br)C(F)(F)F: addition of hydrogen bromide to the C=C bond | -0.345
- CC(=O)C=C(O)C(F)(F)F + CO -> COC(C)(O)C=C(O)C(F)(F)F: addition of methanol to the carbonyl group | -0.104
- CC(=O)C=C(O)C(F)(F)F + C#N -> CC(O)(C#N)C=C(O)C(F)(F)F: addition of hydrogen cyanide to the carbonyl group | 0.005
- CC(=O)C=C(O)C(F)(F)F + O -> CC(O)(O)C=C(O)C(F)(F)F: hydration of the carbonyl group | 0.076
- CC(=O)C=C(O)C(F)(F)F + Cl -> CC(=O)C(Cl)C(O)C(F)(F)F: addition of hydrogen chloride to the C=C bond | -0.018
- CC(=O)C=C(O)C(F)(F)F + NO -> CC(C=C(O)C(F)(F)F)=NO + O: oxime formation | -0.404
- CC(=O)C=C(O)C(F)(F)F + C -> CC(=O)C=C(C)O + FC(F)F: exchange of groups with methane | -0.099